# Reaction enthalpies from bond strengths (computed, isolated molecules, 298.15 K, bond dissociation enthalpies in kJ/mol, ±2 kJ/mol)

CC(C)CC=CCOO + Cl -> CC(C)(Cl)CC=CCOO + [H][H]: ΔH 42.2 kJ/mol
  broken: C-H in CC(C)CC=CCOO 407.5, Cl-H in Cl 431.1
  formed: C-Cl in CC(C)(Cl)CC=CCOO 361.0, H-H in [H][H] 435.4

Sc1nnno1 + C -> CSc1nnno1 + [H][H]: ΔH 47.8 kJ/mol
  broken: S-H in Sc1nnno1 371.8, C-H in C 438.0
  formed: S-C in CSc1nnno1 326.6, H-H in [H][H] 435.4

CC(O)CC[N+](=O)[O-] + F -> CC(O)CCF + O=[NH+][O-]: ΔH 63.5 kJ/mol
  broken: C-N in CC(O)CC[N+](=O)[O-] 260.6, F-H in F 570.3
  formed: C-F in CC(O)CCF 472.9, N-H in O=[NH+][O-] 294.5

C#CCOC(C)=O + O -> C#CCOC(=O)CO + [H][H]: ΔH 94.7 kJ/mol
  broken: C-H in C#CCOC(C)=O 412.4, O-H in O 496.4
  formed: C-O in C#CCOC(=O)CO 378.7, H-H in [H][H] 435.4